Calculated isomers (isolated molecules, 298.15 K, from a machine-learned potential, ±0.2 kcal/mol):

C8H15NO3

{"isomer": "COC(=O)[C@H]1CCC[C@@H](OC)N1", "enthalpy_above_the_lowest_of_these_kcal_per_mol": 1.2}
{"isomer": "COC(=O)[C@H]1CCC[C@H](OC)N1", "enthalpy_above_the_lowest_of_these_kcal_per_mol": 0.0}

C12H11NOS

{"isomer": "CSCC(=O)/C=C\\c1ccc(C#N)cc1", "enthalpy_above_the_lowest_of_these_kcal_per_mol": 5.1}
{"isomer": "CSCC(=O)/C=C/c1ccc(C#N)cc1", "enthalpy_above_the_lowest_of_these_kcal_per_mol": 0.0}